## Computed weakest bonds of unstable molecules (gas phase, 298.15 K, from a machine-learned potential, ±0.5 kcal/mol)

molecule	weakest bond	bond dissociation enthalpy (kcal/mol)
CC(C)(C)c1cccnc1O[N+](=O)[O-]	N-O	19.4
NCCCCCO[N+](=O)[O-]	N-O	41.6